Computed positions (Å) and forces (eV/Å, ±0.009), one bond to hydrogen stretched or pressed. Atoms in the order of the SMILES, hydrogens last

molecule,bond,relaxed length (Å),length (Å),"force on H, away from its neighbour (eV/Å)",energy above the relaxed shape (eV)
C=C[C@@H](N/C=C\Br)NC(C)=O,C10–H20,1.09,1.30,-4.12,0.55

**C=C[C@@H](N/C=C\Br)NC(C)=O**

atom,x (Å),y (Å),z (Å),Fx (eV/Å),Fy (eV/Å),Fz (eV/Å)
C1,-1.83,0.89,2.49,0.00,0.03,0.04
C2,-0.57,0.67,2.11,0.01,-0.01,-0.02
C3,-0.15,-0.15,0.93,-0.01,-0.02,0.03
N4,-1.29,-0.51,0.11,0.01,0.01,0.01
C5,-1.09,-1.43,-0.91,0.03,-0.02,0.03
C6,-1.78,-1.49,-2.05,-0.02,0.00,-0.04
Br7,-3.13,-0.23,-2.45,0.00,0.00,0.00
N8,0.89,0.56,0.21,0.05,0.06,-0.04
C9,1.92,-0.10,-0.40,0.15,-0.19,-0.14
C10,2.86,0.78,-1.19,2.05,-2.07,-2.07
O11,2.08,-1.30,-0.29,-0.05,0.00,0.05
H12,-2.04,1.49,3.36,0.01,-0.01,-0.02
H13,-2.67,0.45,1.96,-0.02,-0.01,-0.02
H14,0.25,1.10,2.67,0.01,0.00,0.00
H15,0.32,-1.08,1.26,-0.01,0.02,-0.01
H16,-1.87,0.27,-0.16,-0.01,0.00,0.00
H17,-0.31,-2.16,-0.73,-0.01,0.01,0.00
H18,-1.64,-2.25,-2.79,0.00,0.00,0.00
H19,0.75,1.53,-0.01,-0.01,-0.01,0.01
H20,3.61,0.02,-1.94,-2.38,2.39,2.37
H21,2.32,1.48,-1.81,0.08,-0.08,-0.11
H22,3.50,1.34,-0.50,0.13,-0.09,-0.08